Relaxed molecules: calculated positions (Å); atoms in the order of the SMILES, hydrogens last

atom x y z
C1 1.648 0.436 4.563
O2 1.734 -0.741 3.785
C3 1.546 -0.609 2.445
C4 1.661 -1.786 1.699
C5 1.495 -1.753 0.328
C6 1.209 -0.555 -0.335
C7 1.001 -0.535 -1.822
O8 -0.177 -1.230 -2.231
C9 -1.351 -0.738 -1.643
N10 -1.586 0.651 -1.970
C11 -2.650 1.189 -1.145
C12 -1.886 0.810 -3.382
C13 1.086 0.602 0.420
C14 1.256 0.592 1.805
H15 1.837 0.134 5.587
H16 0.656 0.886 4.492
H17 2.399 1.167 4.255
H18 1.886 -2.706 2.219
H19 1.584 -2.668 -0.244
H20 0.965 0.497 -2.173
H21 1.811 -1.055 -2.332
H22 -2.150 -1.392 -2.021
H23 -1.308 -0.818 -0.553
H24 -3.614 0.684 -1.316
H25 -2.782 2.247 -1.367
H26 -2.388 1.085 -0.093
H27 -2.823 0.304 -3.662
H28 -1.079 0.388 -3.975
H29 -1.982 1.869 -3.617
H30 0.843 1.532 -0.078
H31 1.158 1.511 2.361

Bonds of each atom but hydrogen, with their lengths:
C1: O2 1.414, H15 1.084, H16 1.092, H17 1.092
O2: C1 1.414, C3 1.360
C3: O2 1.360, C4 1.398, C14 1.391
C4: C3 1.398, C5 1.381, H18 1.080
C5: C4 1.381, C6 1.399, H19 1.083
C6: C5 1.399, C7 1.502, C13 1.387
C7: C6 1.502, O8 1.428, H20 1.091, H21 1.089
O8: C7 1.428, C9 1.402
C9: O8 1.402, N10 1.446, H22 1.100, H23 1.094
N10: C9 1.446, C11 1.450, C12 1.452
C11: N10 1.450, H24 1.102, H25 1.089, H26 1.089
C12: N10 1.452, H27 1.101, H28 1.087, H29 1.089
C13: C6 1.387, C14 1.395, H30 1.083
C14: C3 1.391, C13 1.395, H31 1.079

Aromatic bonds: C3:C4, C3:C14, C4:C5, C5:C6, C6:C13, C13:C14

SMILES: COc1ccc(COCN(C)C)cc1


atom x y z
N1 -0.586 1.198 -2.601
C2 -0.013 -0.157 -2.550
C3 -0.645 -0.936 -1.399
C4 -0.272 -0.392 -0.048
O5 -0.510 0.950 0.113
C6 0.233 -1.159 0.924
C7 0.648 -0.809 2.326
C8 0.369 0.600 2.826
O9 1.167 1.583 2.196
H10 -1.515 1.172 -3.003
H11 -0.029 1.807 -3.185
H12 1.058 -0.056 -2.375
H13 -0.148 -0.704 -3.485
H14 -1.733 -0.901 -1.517
H15 -0.345 -1.980 -1.455
H16 -0.632 1.330 -0.782
H17 0.360 -2.200 0.657
H18 0.152 -1.509 3.006
H19 1.721 -0.996 2.433
H20 0.615 0.644 3.887
H21 -0.692 0.835 2.717
H22 0.794 1.679 1.313

Bonds of each atom but hydrogen, with their lengths:
N1: C2 1.472, H10 1.013, H11 1.011
C2: N1 1.472, C3 1.527, H12 1.090, H13 1.092
C3: C2 1.527, C4 1.503, H14 1.095, H15 1.088
C4: C3 1.503, O5 1.372, C6 1.337
O5: C4 1.372, H16 0.980
C6: C4 1.337, C7 1.503, H17 1.082
C7: C6 1.503, C8 1.521, H18 1.095, H19 1.094
C8: C7 1.521, O9 1.414, H20 1.090, H21 1.092
O9: C8 1.414, H22 0.963

Double bond: C4=C6

C4=C6 Z: O5 and C7 on the same side

SMILES: NCC/C(O)=C/CCO


atom x y z
C1 1.293 -1.654 -2.702
C2 1.255 -0.966 -1.375
O3 1.989 -1.168 -0.446
O4 0.251 -0.054 -1.340
C5 0.176 0.750 -0.174
C6 1.492 1.447 0.157
O7 2.301 1.863 -0.612
O8 1.587 1.579 1.497
C9 0.438 1.007 2.144
C10 -0.215 0.066 1.124
C11 -1.692 -0.074 1.355
C12 -2.658 -0.127 0.260
O13 -2.486 1.069 1.033
H14 0.327 -2.108 -2.910
H15 2.073 -2.408 -2.695
H16 1.490 -0.917 -3.478
H17 -0.550 1.529 -0.413
H18 -0.240 1.815 2.418
H19 0.785 0.500 3.038
H20 0.261 -0.912 1.175
H21 -1.972 -0.544 2.293
H22 -3.605 -0.628 0.408
H23 -2.301 -0.064 -0.760

Bonds of each atom but hydrogen, with their lengths:
C1: C2 1.495, H14 1.087, H15 1.085, H16 1.088
C2: C1 1.495, O3 1.201, O4 1.357
O3: C2 1.201
O4: C2 1.357, C5 1.418
C5: O4 1.418, C6 1.526, C10 1.518, H17 1.091
C6: C5 1.526, O7 1.191, O8 1.350
O7: C6 1.191
O8: C6 1.350, C9 1.437
C9: O8 1.437, C10 1.534, H18 1.090, H19 1.085
C10: C5 1.518, C9 1.534, C11 1.501, H20 1.089
C11: C10 1.501, C12 1.461, O13 1.428, H21 1.086
C12: C11 1.461, O13 1.434, H22 1.082, H23 1.083
O13: C11 1.428, C12 1.434

Double bonds: C2=O3, C6=O7

SMILES: CC(=O)O[C@@H]1C(=O)OC[C@H]1[C@@H]1CO1